Bonds broken and formed (calculated, isolated molecules, 298.15 K, bond dissociation enthalpies in kcal/mol, from a machine-learned potential, ±0.5 kcal/mol)

COC1CCCNC1 + Br → CBr + OC1CCCNC1
Broken: C-O in COC1CCCNC1 81.7, Br-H in Br 87.2
Formed: C-Br in CBr 70.2, O-H in OC1CCCNC1 105.8
ΔH = 168.9 - 176.0 = -7.1 kcal/mol